Vibrations, calculated (gas phase, harmonic):

**CC(=O)N[C@H]1CC[C@@H](C(=O)O)CC1, C9H15NO3**

Frequencies (harmonic, cm-1): 39, 45, 56, 60, 90, 127, 177, 243, 284, 305, 351, 359, 390, 412, 452, 467, 516, 561, 586, 626, 653, 679, 738, 803, 826, 854, 919, 932, 952, 968, 998, 1022, 1058, 1060, 1098, 1115, 1129, 1147, 1162, 1199, 1222, 1243, 1277, 1301, 1314, 1333, 1340, 1354, 1374, 1388, 1395, 1404, 1416, 1427, 1480, 1484, 1494, 1495, 1500, 1510, 1547, 1740, 1806, 3015, 3034, 3038, 3042, 3047, 3052, 3057, 3087, 3103, 3104, 3112, 3139, 3150, 3648, 3773
Zero-point energy: 6.553 eV
Entropy at 298.15 K (vibrations below 60 cm^-1 counted as 60): 483.0 J/(mol K)
Rotational constants (GHz): 1.721, 0.391, 0.381

**CC(=O)N[C@H]1CC[C@H](C(=O)O)CC1, C9H15NO3**

Frequencies (harmonic, cm-1): 32, 45, 53, 58, 75, 138, 178, 228, 234, 259, 341, 360, 378, 399, 450, 467, 495, 546, 598, 623, 651, 673, 745, 805, 815, 894, 917, 934, 954, 994, 1006, 1030, 1055, 1059, 1077, 1126, 1134, 1145, 1179, 1193, 1248, 1254, 1277, 1294, 1308, 1327, 1339, 1355, 1374, 1379, 1392, 1404, 1419, 1430, 1479, 1488, 1494, 1495, 1500, 1509, 1546, 1743, 1813, 3004, 3018, 3028, 3039, 3052, 3053, 3057, 3080, 3100, 3102, 3104, 3137, 3153, 3651, 3770
Zero-point energy: 6.544 eV
Entropy at 298.15 K (vibrations below 60 cm^-1 counted as 60): 487.9 J/(mol K)
Rotational constants (GHz): 2.346, 0.326, 0.309

**CC(=O)N[C@H]1CC[C@@H](C2CCC2)CC1, C12H21NO**

Frequencies (harmonic, cm-1): 35, 50, 53, 65, 96, 124, 134, 175, 206, 231, 310, 337, 384, 387, 392, 409, 451, 483, 493, 616, 622, 646, 687, 787, 792, 794, 838, 874, 909, 914, 938, 941, 963, 964, 978, 994, 1019, 1040, 1046, 1058, 1064, 1096, 1100, 1115, 1152, 1181, 1199, 1202, 1219, 1231, 1258, 1263, 1265, 1270, 1282, 1291, 1297, 1314, 1331, 1358, 1367, 1379, 1382, 1389, 1402, 1410, 1420, 1479, 1482, 1484, 1490, 1491, 1494, 1497, 1504, 1517, 1545, 1741, 2973, 2998, 3012, 3023, 3030, 3035, 3046, 3051, 3055, 3065, 3067, 3071, 3079, 3082, 3099, 3109, 3113, 3130, 3135, 3151, 3657
Zero-point energy: 8.628 eV
Entropy at 298.15 K (vibrations below 60 cm^-1 counted as 60): 505.5 J/(mol K)
Rotational constants (GHz): 1.620, 0.295, 0.291

**CC(=O)N[C@H]1CC[C@H](C2CCC2)CC1, C12H21NO**

Frequencies (harmonic, cm-1): 39, 45, 53, 77, 84, 104, 152, 160, 237, 239, 258, 344, 353, 382, 406, 408, 457, 471, 481, 562, 634, 661, 669, 764, 800, 805, 867, 883, 912, 915, 936, 943, 958, 967, 989, 997, 1019, 1042, 1052, 1059, 1068, 1078, 1117, 1128, 1161, 1181, 1193, 1195, 1227, 1247, 1260, 1262, 1268, 1279, 1285, 1289, 1292, 1313, 1331, 1339, 1355, 1379, 1381, 1391, 1403, 1411, 1419, 1478, 1480, 1487, 1487, 1492, 1495, 1497, 1506, 1515, 1547, 1742, 2975, 3002, 3012, 3016, 3020, 3043, 3053, 3056, 3060, 3063, 3072, 3074, 3080, 3084, 3096, 3108, 3115, 3132, 3137, 3150, 3649
Zero-point energy: 8.626 eV
Entropy at 298.15 K (vibrations below 60 cm^-1 counted as 60): 506.9 J/(mol K)
Rotational constants (GHz): 2.200, 0.266, 0.253

**CC(=O)N[C@H]1CC[C@H](CCO)CC1, C10H19NO2**

Frequencies (harmonic, cm-1): 27, 41, 47, 52, 78, 106, 178, 202, 227, 254, 266, 288, 337, 364, 399, 415, 441, 467, 476, 536, 572, 629, 664, 775, 801, 840, 898, 914, 927, 955, 968, 986, 1014, 1032, 1048, 1059, 1081, 1092, 1113, 1121, 1141, 1159, 1171, 1211, 1240, 1256, 1266, 1288, 1304, 1326, 1336, 1349, 1357, 1375, 1390, 1392, 1400, 1404, 1412, 1418, 1423, 1479, 1480, 1486, 1491, 1494, 1496, 1506, 1522, 1548, 1742, 3001, 3003, 3006, 3010, 3018, 3025, 3026, 3048, 3056, 3060, 3067, 3077, 3083, 3094, 3110, 3142, 3145, 3646, 3842
Zero-point energy: 7.812 eV
Entropy at 298.15 K (vibrations below 60 cm^-1 counted as 60): 504.6 J/(mol K)
Rotational constants (GHz): 2.130, 0.301, 0.290

**CC(=O)O[C@H]1CC[C@@H]([C@@H]2CO2)CC1, C10H16O3**

Frequencies (harmonic, cm-1): 25, 43, 58, 73, 99, 140, 185, 243, 285, 296, 326, 348, 405, 435, 460, 499, 536, 612, 662, 702, 754, 801, 843, 857, 899, 907, 934, 958, 969, 988, 1028, 1042, 1062, 1072, 1086, 1099, 1105, 1122, 1141, 1165, 1183, 1187, 1225, 1264, 1288, 1293, 1303, 1334, 1340, 1349, 1376, 1387, 1394, 1405, 1408, 1425, 1447, 1481, 1487, 1488, 1496, 1502, 1515, 1538, 1792, 3015, 3028, 3037, 3039, 3058, 3060, 3066, 3075, 3085, 3106, 3109, 3113, 3121, 3140, 3181, 3204
Zero-point energy: 6.857 eV
Entropy at 298.15 K (vibrations below 60 cm^-1 counted as 60): 475.6 J/(mol K)
Rotational constants (GHz): 1.844, 0.408, 0.387